Conformers (computed, isolated molecules, atoms numbered as in the SMILES, hydrogens last, ±0.1 kcal/mol)

**C=C[C@@H]1C(=O)NC(=O)[C@@H]1c1ccc(Cl)cc1**

| conformer | shape | relative energy (kcal/mol) |
| --- | --- | --- |
| 1 | C1-C2-C3-C4 -4°; C7-C9-C10-C11 -36° | 0.00 |
| 2 | C1-C2-C3-C4 -120°; C7-C9-C10-C11 145° | 0.01 |
| 3 | C1-C2-C3-C4 -116°; C7-C9-C10-C11 159° | 0.16 |
| 4 | C1-C2-C3-C4 -10°; C7-C9-C10-C11 122° | 0.70 |
| 5 | C1-C2-C3-C4 96°; C7-C9-C10-C11 -168° | 2.13 |

**CCc1noc(NN)c1NC(=O)c1ccccc1F**

| conformer | shape | relative energy (kcal/mol) |
| --- | --- | --- |
| 1 | C1-C2-C3-N4 -109°; O5-C6-N7-N8 14°; C6-N7-N8-H26 -81°; C6-C9-N10-C11 38°; C9-N10-C11-O12 -1°; hydrogen bond N7-H···O12 1.98 Å | 0.00 |
| 2 | C1-C2-C3-N4 104°; O5-C6-N7-N8 14°; C6-N7-N8-H26 -81°; C6-C9-N10-C11 38°; C9-N10-C11-O12 -1°; hydrogen bond N7-H···O12 1.97 Å | 0.07 |
| 3 | C1-C2-C3-N4 3°; O5-C6-N7-N8 -15°; C6-N7-N8-H26 82°; C6-C9-N10-C11 -37°; C9-N10-C11-O12 1°; hydrogen bond N7-H···O12 1.97 Å | 0.40 |

**CC(=O)OCOC(=N)CB(O)O**

| conformer | shape | relative energy (kcal/mol) |
| --- | --- | --- |
| 1 | C1-C2-O4-C5 -178°; C2-O4-C5-O6 79°; O4-C5-O6-C7 84°; C5-O6-C7-N8 5°; O6-C7-C9-B10 -57° | 0.00 |
| 2 | C1-C2-O4-C5 173°; C2-O4-C5-O6 -158°; O4-C5-O6-C7 79°; C5-O6-C7-N8 3°; O6-C7-C9-B10 -59° | 4.07 |
| 3 | C1-C2-O4-C5 -179°; C2-O4-C5-O6 80°; O4-C5-O6-C7 83°; C5-O6-C7-N8 0°; O6-C7-C9-B10 -68° | 5.80 |
| 4 | C1-C2-O4-C5 -179°; C2-O4-C5-O6 180°; O4-C5-O6-C7 179°; C5-O6-C7-N8 2°; O6-C7-C9-B10 70° | 7.47 |
| 5 | C1-C2-O4-C5 -178°; C2-O4-C5-O6 -176°; O4-C5-O6-C7 -179°; C5-O6-C7-N8 3°; O6-C7-C9-B10 73° | 7.50 |